Bond lengths and angles of FC(F)(N[C@H]1C[C@H]2CCCC[C@]23NCC[C@H]3CS1)c1nnon1 (computed, isolated molecules, atoms numbered as in the SMILES, hydrogens last)

bond: length (Å)
F1-C2: 1.371
C2-F3: 1.347
C2-N4: 1.401
N4-C5: 1.463
C5-C6: 1.523
C6-C7: 1.533
C7-C8: 1.537
C8-C9: 1.529
C9-C10: 1.526
C10-C11: 1.527
C11-C12: 1.537
C12-N13: 1.476
N13-C14: 1.459
C14-C15: 1.531
C15-C16: 1.549
C16-C17: 1.520
C17-S18: 1.817
C2-C19: 1.504
C19:N20: 1.377
N20:N21: 1.251
N21:O22: 1.401
O22:N23: 1.350
S18-C5: 1.825
N23:C19: 1.294
C12-C7: 1.541
C16-C12: 1.545

angle: value (degrees)
F1-C2-F3: 105.8
F1-C2-N4: 112.9
F1-C2-C19: 107.2
F3-C2-N4: 108.5
F3-C2-C19: 109.5
N4-C2-C19: 112.6
C2-N4-C5: 116.6
N4-C5-C6: 109.2
N4-C5-S18: 104.7
C6-C5-S18: 112.4
C5-C6-C7: 116.9
C6-C7-C8: 108.3
C6-C7-C12: 118.0
C8-C7-C12: 109.4